Computed conformers (gas phase, atoms numbered as in the SMILES, hydrogens last, machine-learned potential, ±0.4 kJ/mol)

CCc1ncccc1F

conformer: shape | energy above the lowest (kJ/mol)
- 1: C1-C2-C3-N4 94° | 0.0
- 2: C1-C2-C3-N4 0° | 1.6

17
CCc1ncccc1F conformer 1, 0.0 kJ/mol
C -2.203 -1.158 -0.122
C -0.811 -1.477 0.422
C 0.113 -0.305 0.284
N 0.233 0.533 1.319
C 1.035 1.594 1.197
C 1.762 1.880 0.050
C 1.646 1.024 -1.038
C 0.808 -0.061 -0.897
F 0.659 -0.913 -1.926
H -2.629 -0.305 0.405
H -2.159 -0.918 -1.183
H -2.870 -2.008 0.007
H -0.869 -1.721 1.481
H -0.396 -2.335 -0.106
H 1.100 2.238 2.063
H 2.403 2.748 0.009
H 2.179 1.182 -1.963

17
CCc1ncccc1F conformer 2, 1.6 kJ/mol
C 2.182 -0.958 1.033
C 1.659 -0.236 -0.196
C 0.181 0.041 -0.153
N -0.536 -0.345 0.902
C -1.849 -0.089 0.917
C -2.518 0.559 -0.108
C -1.787 0.971 -1.218
C -0.439 0.700 -1.215
F 0.314 1.076 -2.262
H 1.682 -1.914 1.167
H 2.010 -0.373 1.934
H 3.252 -1.135 0.931
H 1.871 -0.813 -1.098
H 2.179 0.715 -0.332
H -2.384 -0.422 1.797
H -3.580 0.740 -0.044
H -2.237 1.483 -2.056

CCc1ncccc1NC(C)=O

- 1: C1-C2-C3-N4 98°; C7-C8-N9-C10 3°; C8-N9-C10-C11 178° | 0.0
- 2: C1-C2-C3-N4 0°; C7-C8-N9-C10 2°; C8-N9-C10-C11 178° | 0.1
- 3: C1-C2-C3-N4 92°; C7-C8-N9-C10 52°; C8-N9-C10-C11 0° | 10.5
- 4: C1-C2-C3-N4 -100°; C7-C8-N9-C10 61°; C8-N9-C10-C11 -7° | 10.6
- 5: C1-C2-C3-N4 4°; C7-C8-N9-C10 -47°; C8-N9-C10-C11 -1° | 11.7

CCc1ncccc1OC

- 1: C1-C2-C3-N4 96°; C7-C8-O9-C10 1° | 0.0
- 2: C1-C2-C3-N4 1°; C7-C8-O9-C10 0° | 1.1

CCc1ncccc1OC(C)=O

- 1: C1-C2-C3-N4 95°; C7-C8-O9-C10 -68°; C8-O9-C10-C11 -178° | 0.0
- 2: C1-C2-C3-N4 5°; C7-C8-O9-C10 100°; C8-O9-C10-C11 176° | 1.3
- 3: C1-C2-C3-N4 97°; C7-C8-O9-C10 95°; C8-O9-C10-C11 -3° | 16.8
- 4: C1-C2-C3-N4 -77°; C7-C8-O9-C10 85°; C8-O9-C10-C11 -4° | 18.7

CCc1ncccc1S

- 1: C1-C2-C3-N4 92°; C7-C8-S9-H18 1° | 0.0
- 2: C1-C2-C3-N4 -2°; C7-C8-S9-H18 0° | 0.6
- 3: C1-C2-C3-N4 8°; C7-C8-S9-H18 146° | 2.6

18
CCc1ncccc1S conformer 1, 0.0 kJ/mol
C -1.223 0.681 2.112
C -0.116 1.279 1.243
C 0.041 0.519 -0.041
N -0.673 0.958 -1.082
C -0.603 0.294 -2.237
C 0.179 -0.837 -2.416
C 0.922 -1.303 -1.342
C 0.856 -0.622 -0.131
S 1.759 -1.141 1.294
H -0.996 -0.351 2.380
H -1.344 1.252 3.030
H -2.168 0.693 1.571
H -0.362 2.308 0.987
H 0.827 1.289 1.794
H -1.198 0.690 -3.049
H 0.206 -1.342 -3.371
H 1.544 -2.182 -1.444
H 2.349 -2.185 0.703

18
CCc1ncccc1S conformer 2, 0.6 kJ/mol
C 2.571 0.686 -0.575
C 1.252 1.149 0.016
C 0.160 0.113 -0.020
N 0.424 -1.061 -0.593
C -0.538 -1.988 -0.637
C -1.805 -1.792 -0.113
C -2.091 -0.574 0.487
C -1.100 0.397 0.538
S -1.353 1.981 1.271
H 2.450 0.390 -1.614
H 3.304 1.489 -0.522
H 2.957 -0.176 -0.035
H 1.392 1.461 1.056
H 0.893 2.039 -0.509
H -0.274 -2.923 -1.113
H -2.552 -2.570 -0.171
H -3.069 -0.382 0.908
H -2.622 1.761 1.627

18
CCc1ncccc1S conformer 3, 2.6 kJ/mol
C -0.951 1.556 1.860
C -0.892 0.136 1.326
C -0.061 -0.019 0.081
N 0.644 1.038 -0.324
C 1.385 0.940 -1.432
C 1.472 -0.216 -2.189
C 0.759 -1.330 -1.767
C -0.023 -1.238 -0.623
S -0.980 -2.654 -0.171
H -1.594 1.597 2.738
H 0.039 1.913 2.133
H -1.344 2.237 1.107
H -1.898 -0.238 1.113
H -0.490 -0.529 2.098
H 1.926 1.832 -1.718
H 2.088 -0.251 -3.075
H 0.812 -2.264 -2.310
H -0.891 -2.510 1.154

CN(C)c1cccnc1-c1ccccc1

- 1: C1-N2-C4-C5 14°; N8-C9-C10-C11 -137° | 0.0
- 2: C1-N2-C4-C5 66°; N8-C9-C10-C11 48° | 15.4